Reaction enthalpies from bond strengths (computed, isolated molecules, 298.15 K, bond dissociation enthalpies in kJ/mol, from a machine-learned potential, ±3 kJ/mol)

COC(=O)C1=CC1c1ccc(C(F)(F)F)cc1 + chloromethane (CCl) → Cc1ccc(C(F)(F)F)cc1 + COC(=O)C1=CC1Cl: ΔH -5.3 kJ/mol
  broken: C-C in COC(=O)C1=CC1c1ccc(C(F)(F)F)cc1 421.4, C-Cl in chloromethane (CCl) 349.7
  formed: C-C in Cc1ccc(C(F)(F)F)cc1 434.9, C-Cl in COC(=O)C1=CC1Cl 341.5

C=Cc1c[nH]c2cc(CC)ccc12 + chlorine (ClCl) → C=Cc1c[nH]c2cc(C(C)Cl)ccc12 + hydrogen chloride (Cl): ΔH -127.5 kJ/mol
  broken: C-H in C=Cc1c[nH]c2cc(CC)ccc12 362.1, Cl-Cl in chlorine (ClCl) 242.0
  formed: C-Cl in C=Cc1c[nH]c2cc(C(C)Cl)ccc12 300.5, H-Cl in hydrogen chloride (Cl) 431.1

O=C(O)c1ccc(-c2ccccc2)cc1 + hydrogen sulfide (S) → O=C(O)S + biphenyl (c1ccc(-c2ccccc2)cc1): ΔH 30.8 kJ/mol
  broken: C-C in O=C(O)c1ccc(-c2ccccc2)cc1 449.6, S-H in hydrogen sulfide (S) 380.5
  formed: C-S in O=C(O)S 326.6, C-H in biphenyl (c1ccc(-c2ccccc2)cc1) 472.7

CNc1ncncc1[N+](=O)[O-] + ammonia (N) → N[N+](=O)[O-] + CNc1ccncn1: ΔH 69.6 kJ/mol
  broken: N-C in CNc1ncncc1[N+](=O)[O-] 312.1, N-H in ammonia (N) 448.6
  formed: N-N in N[N+](=O)[O-] 215.4, C-H in CNc1ccncn1 475.7